## Effects of one substituent, calculated (isolated molecules, 298.15 K, ±2 kJ/mol)

### Bond dissociation enthalpy

substituent: molecule | product | bond dissociation enthalpy (kJ/mol)
dimethylamino: CN(C)c1cccc(C(N)=O)c1 | CN(C)c1c[c]cc(C(N)=O)c1 + [H] | 470.2
mercapto: NC(=O)c1cccc(S)c1 | NC(=O)c1c[c]cc(S)c1 + [H] | 471.2
amino: NC(=O)c1cccc(N)c1 | NC(=O)c1c[c]cc(N)c1 + [H] | 471.4
ethyl: CCc1cccc(C(N)=O)c1 | CCc1c[c]cc(C(N)=O)c1 + [H] | 471.5
benzyl: NC(=O)c1cccc(Cc2ccccc2)c1 | NC(=O)c1c[c]cc(Cc2ccccc2)c1 + [H] | 471.6
cyclopropyl: NC(=O)c1cccc(C2CC2)c1 | NC(=O)c1c[c]cc(C2CC2)c1 + [H] | 471.6
hydroxymethyl: NC(=O)c1cccc(CO)c1 | NC(=O)c1c[c]cc(CO)c1 + [H] | 471.8
methoxy: COc1cccc(C(N)=O)c1 | COc1c[c]cc(C(N)=O)c1 + [H] | 472.0
methylthio: CSc1cccc(C(N)=O)c1 | CSc1c[c]cc(C(N)=O)c1 + [H] | 472.1
H: NC(=O)c1ccccc1 (carbamoylbenzene) | NC(=O)c1c[c]ccc1 + [H] | 472.2
acetamido: CC(=O)Nc1cccc(C(N)=O)c1 | CC(=O)Nc1c[c]cc(C(N)=O)c1 + [H] | 472.5
hydroxy: NC(=O)c1cccc(O)c1 | NC(=O)c1c[c]cc(O)c1 + [H] | 472.6
chloro: NC(=O)c1cccc(Cl)c1 | NC(=O)c1c[c]cc(Cl)c1 + [H] | 473.1
carbamoyl: NC(=O)c1cccc(C(N)=O)c1 | NC(=O)c1c[c]cc(C(N)=O)c1 + [H] | 473.2
ethynyl: C#Cc1cccc(C(N)=O)c1 | C#Cc1c[c]cc(C(N)=O)c1 + [H] | 473.3
acetoxy: CC(=O)Oc1cccc(C(N)=O)c1 | CC(=O)Oc1c[c]cc(C(N)=O)c1 + [H] | 473.3
methoxycarbonyl: COC(=O)c1cccc(C(N)=O)c1 | COC(=O)c1c[c]cc(C(N)=O)c1 + [H] | 473.4
formyl: NC(=O)c1cccc(C=O)c1 | NC(=O)c1c[c]cc(C=O)c1 + [H] | 474.1
cyano: N#Cc1cccc(C(N)=O)c1 | N#Cc1c[c]cc(C(N)=O)c1 + [H] | 475.3
nitro: NC(=O)c1cccc([N+](=O)[O-])c1 | NC(=O)c1c[c]cc([N+](=O)[O-])c1 + [H] | 475.7

substituent: molecule | product | bond dissociation enthalpy (kJ/mol)
tert-butyl: CC(CCl)CC(C)(C)C | [CH3] + CC(C)(C)C[CH]CCl | 357.0
hydroxymethyl: CC(CCl)CCO | [CH3] + OCC[CH]CCl | 363.9
methylthio: CSCC(C)CCl | CSC[CH]CCl + [CH3] | 364.5
bromo: CC(CCl)CBr | [CH3] + ClC[CH]CBr | 365.0
methylsulfonyl: CC(CCl)CS(C)(=O)=O | [CH3] + CS(=O)(=O)C[CH]CCl | 365.3
isopropyl: CC(C)CC(C)CCl | CC(C)C[CH]CCl + [CH3] | 365.8
H: CC(C)CCl | [CH3] + C[CH]CCl | 366.0
aminomethyl: CC(CCl)CCN | [CH3] + NCC[CH]CCl | 366.8
ethyl: CCCC(C)CCl | CCC[CH]CCl + [CH3] | 367.0
dimethylamino: CC(CCl)CN(C)C | [CH3] + CN(C)C[CH]CCl | 367.0
trifluoromethyl: CC(CCl)CC(F)(F)F | [CH3] + FC(F)(F)C[CH]CCl | 368.8
carbamoyl: CC(CCl)CC(N)=O | [CH3] + NC(=O)C[CH]CCl | 369.7
phenyl: CC(CCl)Cc1ccccc1 | [CH3] + ClC[CH]Cc1ccccc1 | 370.1
acetyl: CC(=O)CC(C)CCl | CC(=O)C[CH]CCl + [CH3] | 371.9
methoxycarbonyl: COC(=O)CC(C)CCl | COC(=O)C[CH]CCl + [CH3] | 372.2
carboxy: CC(CCl)CC(=O)O | [CH3] + O=C(O)C[CH]CCl | 372.3
hydroxy: CC(CO)CCl | [CH3] + OC[CH]CCl | 373.2
methoxy: COCC(C)CCl | COC[CH]CCl + [CH3] | 373.4
ethynyl: C#CCC(C)CCl | C#CC[CH]CCl + [CH3] | 373.8
cyano: CC(CCl)CC#N | [CH3] + N#CC[CH]CCl | 377.2

### Hydrogenation of the C=N bond with [H][H]

substituent: molecule | product | reaction enthalpy (kJ/mol)
H: N=CCc1cccs1 | NCCc1cccs1 | -99.1
carboxymethyl: N=C(CC(=O)O)Cc1cccs1 | NC(CC(=O)O)Cc1cccs1 | -99.1
4-nitrophenyl: N=C(Cc1cccs1)c1ccc([N+](=O)[O-])cc1 | NC(Cc1cccs1)c1ccc([N+](=O)[O-])cc1 | -89.4
cyclobutyl: N=C(Cc1cccs1)C1CCC1 | NC(Cc1cccs1)C1CCC1 | -87.8
2-furyl: N=C(Cc1cccs1)c1ccco1 | NC(Cc1cccs1)c1ccco1 | -82.9
vinyl: C=CC(=N)Cc1cccs1 | C=CC(N)Cc1cccs1 | -81.1
acetamido: CC(=O)NC(=N)Cc1cccs1 | CC(=O)NC(N)Cc1cccs1 | -79.2
amino: N=C(N)Cc1cccs1 | NC(N)Cc1cccs1 | -54.4
methoxy: COC(=N)Cc1cccs1 | COC(N)Cc1cccs1 | -53.7